**Conformers (computed, gas phase, atoms numbered as in the SMILES, hydrogens last, machine-learned potential, ±0.1 kcal/mol)**

**CC#C[C@@H](O)C(=O)CC**

| conformer | shape | relative energy (kcal/mol) |
| --- | --- | --- |
| 1 | C3-C4-O5-H14 110°; C3-C4-C6-O7 -115°; C4-C6-C8-C9 -176°; hydrogen bond O5-H···O7 1.99 Å | 0.00 |
| 2 | C3-C4-O5-H14 111°; C3-C4-C6-O7 -116°; C4-C6-C8-C9 -176°; hydrogen bond O5-H···O7 1.99 Å | 0.00 |
| 3 | C3-C4-O5-H14 115°; C3-C4-C6-O7 -120°; C4-C6-C8-C9 -118°; hydrogen bond O5-H···O7 1.98 Å | 0.48 |
| 4 | C3-C4-O5-H14 111°; C3-C4-C6-O7 -117°; C4-C6-C8-C9 92°; hydrogen bond O5-H···O7 1.99 Å | 0.95 |
| 5 | C3-C4-O5-H14 -39°; C3-C4-C6-O7 93°; C4-C6-C8-C9 172° | 2.86 |

**C[C@@H]1CC(=O)N(Cl)C1**

| conformer | shape | relative energy (kcal/mol) |
| --- | --- | --- |
| 1 | differs in other angles | 0.00 |
| 2 | differs in other angles | 0.32 |

**BrCSCc1ccncc1**

| conformer | shape | relative energy (kcal/mol) |
| --- | --- | --- |
| 1 | Br1-C2-S3-C4 -66°; C2-S3-C4-C5 -57°; S3-C4-C5-C6 109° | 0.00 |
| 2 | Br1-C2-S3-C4 -68°; C2-S3-C4-C5 -179°; S3-C4-C5-C6 88° | 2.04 |
| 3 | Br1-C2-S3-C4 87°; C2-S3-C4-C5 -62°; S3-C4-C5-C6 113° | 2.75 |
| 4 | Br1-C2-S3-C4 -177°; C2-S3-C4-C5 -59°; S3-C4-C5-C6 113° | 4.01 |
| 5 | Br1-C2-S3-C4 -180°; C2-S3-C4-C5 180°; S3-C4-C5-C6 89° | 5.27 |

**C#CC/C=C\CBr**

| conformer | shape | relative energy (kcal/mol) |
| --- | --- | --- |
| 1 | C2-C3-C4-C5 115°; C4-C5-C6-Br7 101° | 0.00 |
| 2 | C2-C3-C4-C5 128°; C4-C5-C6-Br7 -107° | 0.36 |

**C=C[C@@H]1NO[C@@H]2[C@@H]1CC[C@@]2(NN)N(C)C**

| conformer | shape | relative energy (kcal/mol) |
| --- | --- | --- |
| 1 | C1-C2-C3-N4 4°; C9-C10-N11-N12 77°; C10-N11-N12-H28 -95°; C9-C10-N13-C14 57°; hydrogen bond N12-H···N13 2.25 Å | 0.00 |
| 2 | C1-C2-C3-N4 -111°; C9-C10-N11-N12 175°; C10-N11-N12-H28 -29°; C9-C10-N13-C14 -51°; hydrogen bond N12-H···N13 2.25 Å | 0.60 |
| 3 | C1-C2-C3-N4 19°; C9-C10-N11-N12 -168°; C10-N11-N12-H28 -86°; C9-C10-N13-C14 160°; hydrogen bond N12-H···O5 2.11 Å | 2.40 |
| 4 | C1-C2-C3-N4 20°; C9-C10-N11-N12 177°; C10-N11-N12-H28 -39°; C9-C10-N13-C14 156° | 2.65 |
| 5 | C1-C2-C3-N4 -110°; C9-C10-N11-N12 176°; C10-N11-N12-H28 60°; C9-C10-N13-C14 160°; hydrogen bond N12-H···O5 2.13 Å | 3.35 |

**C=C[C@@H]1NO[C@@H]2[C@@H]1CC[C@]2(NN)N(C)C**

| conformer | shape | relative energy (kcal/mol) |
| --- | --- | --- |
| 1 | C1-C2-C3-N4 4°; C9-C10-N11-N12 -75°; C10-N11-N12-H28 -20°; C9-C10-N13-C14 173°; hydrogen bond N12-H···N13 2.25 Å | 0.00 |
| 2 | C1-C2-C3-N4 -128°; C9-C10-N11-N12 -178°; C10-N11-N12-H28 -90°; C9-C10-N13-C14 60°; hydrogen bond N12-H···N13 2.26 Å | 0.26 |
| 3 | C1-C2-C3-N4 18°; C9-C10-N11-N12 165°; C10-N11-N12-H28 80°; C9-C10-N13-C14 58° | 0.56 |
| 4 | C1-C2-C3-N4 -127°; C9-C10-N11-N12 -76°; C10-N11-N12-H28 96°; C9-C10-N13-C14 173°; hydrogen bond N12-H···N13 2.25 Å | 1.08 |
| 5 | C1-C2-C3-N4 -110°; C9-C10-N11-N12 65°; C10-N11-N12-H28 -151°; C9-C10-N13-C14 -168° | 1.53 |